## Bonds broken and formed, computed (gas phase, 298.15 K, bond dissociation enthalpies in kcal/mol, ±0.5 kcal/mol)

CC(=O)OC1=CCCC1 + chlorine (ClCl) -> ClC1=CCCC1 + CC(=O)OCl; broken C-O in CC(=O)OC1=CCCC1 102.6, Cl-Cl in chlorine (ClCl) 57.8; formed C-Cl in ClC1=CCCC1 99.5, O-Cl in CC(=O)OCl 47.0; ΔH 160.4 - 146.5 = 13.9 kcal/mol

CC(C)(C)C1=CCCC1c1ccc(C#N)cc1 + hydrogen chloride (Cl) -> chloromethane (CCl) + CC(C)C1=CCCC1c1ccc(C#N)cc1; broken C-C in CC(C)(C)C1=CCCC1c1ccc(C#N)cc1 73.0, Cl-H in hydrogen chloride (Cl) 103.0; formed C-Cl in chloromethane (CCl) 83.6, C-H in CC(C)C1=CCCC1c1ccc(C#N)cc1 84.1; ΔH 176.0 - 167.7 = 8.3 kcal/mol

CC(C)C1C=CCC1 + hydrogen ([H][H]) -> propane (CCC) + C1=CCCC1; broken C-C in CC(C)C1C=CCC1 71.9, H-H in hydrogen ([H][H]) 104.1; formed C-H in propane (CCC) 98.4, C-H in C1=CCCC1 84.2; ΔH 176.0 - 182.6 = -6.6 kcal/mol